## Calculated reaction enthalpies from bond strengths (isolated molecules, 298.15 K, bond dissociation enthalpies in kJ/mol, ±2 kJ/mol)

FCC#C[SiH3] + chloromethane (CCl) -> methane (C) + FC(Cl)C#C[SiH3]: ΔH -12.8 kJ/mol
  broken: H-C in FCC#C[SiH3] 368.3, C-Cl in chloromethane (CCl) 349.7
  formed: H-C in methane (C) 438.0, C-Cl in FC(Cl)C#C[SiH3] 292.8

O=C(Nc1[nH]ncc1C=NC1CCC1)c1ccncc1 + ammonia (N) -> Nc1[nH]ncc1C=NC1CCC1 + NC(=O)c1ccncc1: ΔH 33.0 kJ/mol
  broken: C-N in O=C(Nc1[nH]ncc1C=NC1CCC1)c1ccncc1 530.5, N-H in ammonia (N) 448.6
  formed: C-N in Nc1[nH]ncc1C=NC1CCC1 481.0, N-H in NC(=O)c1ccncc1 465.1